Dissociation curves, calculated (gas phase, molecules kept rigid in the shapes that they have in contact, zero with the same shapes far apart, machine-learned potential, ±0.4 kJ/mol)

**CC#C[C@@H]1CO1 and Br, O···Br**

distance (Å): energy (kJ/mol)
- 2.81: -9
- 3.01: -24
- 3.21: -28
- 3.41: -26
- 3.61: -22
- 3.91: -16
- 4.21: -11
- 4.71: -6
- 5.21: -4
- 6.21: -1
- 7.21: -1
- 9.21: 0

**Fc1ccon1 and C=C, C···C**

- 3.06: -3
- 3.26: -8
- 3.46: -10
- 3.66: -9
- 3.86: -8
- 4.16: -6
- 4.46: -4
- 4.96: -2
- 5.46: -1
- 6.46: -1
- 7.46: 0
- 9.46: 0

**CO/C=C/OC and CC, C···C**

- 3.37: -3
- 3.57: -8
- 3.77: -9
- 3.97: -8
- 4.17: -7
- 4.47: -5
- 4.77: -4
- 5.27: -2
- 5.77: -1
- 6.77: 0
- 7.77: 0
- 9.77: 0

**c1cc[nH]c1 and c1ccc2[nH]ccc2c1, C···N**

- 2.84: -17
- 3.04: -29
- 3.24: -31
- 3.44: -30
- 3.64: -27
- 3.94: -21
- 4.24: -16
- 4.74: -10
- 5.24: -7
- 6.24: -3
- 7.24: -2
- 9.24: -1

**N=CC(=O)O and C1CCOC1, H···O**

- 1.25: -9
- 1.45: -46
- 1.65: -54
- 1.85: -50
- 2.05: -43
- 2.35: -31
- 2.65: -22
- 3.15: -13
- 3.65: -8
- 4.65: -3
- 5.65: -1
- 7.65: 0

**C/C(S)=N/O and C1CCOC1, S···C**

- 3.55: -8
- 3.75: -19
- 3.95: -22
- 4.15: -20
- 4.35: -17
- 4.65: -13
- 4.95: -9
- 5.45: -5
- 5.95: -3
- 6.95: -1
- 7.95: 0
- 9.95: 0